Distorted molecules: calculated positions (Å), relaxed positions (Å), forces (eV/Å, ±0.009) and work on the way back, half of force times distance (eV); atoms in the order of the SMILES, hydrogens last

**BCC=C**

| atom | x (Å) | y (Å) | z (Å) | x0 (Å) | y0 (Å) | z0 (Å) | Fx (eV/Å) | Fy (eV/Å) | Fz (eV/Å) | work (eV) |
| --- | --- | --- | --- | --- | --- | --- | --- | --- | --- | --- |
| B1 | -0.531 | 0.094 | -1.302 | -0.560 | 0.105 | -1.140 | -2.053 | 1.712 | 4.868 | 0.433 |
| C2 | -0.575 | -1.010 | 0.076 | -0.687 | -0.947 | 0.015 | -9.416 | -1.437 | -2.922 | 0.571 |
| C3 | 0.501 | -0.403 | 0.406 | 0.616 | -0.336 | 0.436 | 11.818 | 6.006 | 3.647 | 0.935 |
| C4 | 0.747 | 0.914 | 1.027 | 0.706 | 0.918 | 0.912 | -5.161 | -2.080 | -2.016 | 0.218 |
| H5 | 0.098 | -0.221 | -2.139 | 0.152 | -0.101 | -2.071 | 1.532 | -0.582 | -2.254 | -0.070 |
| H6 | -1.104 | 1.231 | -1.051 | -1.168 | 1.124 | -1.065 | 0.777 | -1.885 | -0.712 | 0.081 |
| H7 | -1.492 | -0.929 | 0.665 | -1.489 | -0.773 | 0.723 | 0.146 | 1.204 | 0.199 | 0.100 |
| H8 | -0.769 | -1.967 | -0.272 | -0.578 | -1.996 | -0.233 | 1.403 | -2.081 | -0.769 | 0.149 |
| H9 | 1.566 | -0.863 | 0.209 | 1.524 | -0.857 | 0.164 | -2.179 | 0.528 | -0.009 | 0.048 |
| H10 | 1.660 | 1.429 | 1.110 | 1.666 | 1.383 | 1.084 | 1.166 | -0.076 | 0.006 | 0.005 |
| H11 | -0.215 | 1.563 | 1.202 | -0.179 | 1.481 | 1.175 | 1.968 | -1.309 | -0.037 | 0.090 |

Sum of the work: 2.560 eV. Energy above the relaxed shape: 2.514 eV

**C=C[C@@H](C[C@H](C=C)[S@](C)=O)C(=O)O**

| atom | x (Å) | y (Å) | z (Å) | x0 (Å) | y0 (Å) | z0 (Å) | Fx (eV/Å) | Fy (eV/Å) | Fz (eV/Å) | work (eV) |
| --- | --- | --- | --- | --- | --- | --- | --- | --- | --- | --- |
| C1 | -2.996 | 0.545 | -2.341 | -2.982 | 0.564 | -2.383 | -1.202 | 0.474 | -2.022 | 0.039 |
| C2 | -1.984 | 1.032 | -1.679 | -1.951 | 1.023 | -1.679 | 1.813 | -0.698 | 1.954 | 0.033 |
| C3 | -1.370 | 0.287 | -0.466 | -1.383 | 0.320 | -0.475 | -0.209 | 2.228 | 0.213 | 0.037 |
| C4 | 0.105 | -0.026 | -0.704 | 0.085 | -0.051 | -0.713 | -1.051 | -2.130 | -0.417 | 0.039 |
| C5 | 0.680 | -0.956 | 0.411 | 0.657 | -0.921 | 0.397 | -0.948 | 0.994 | -0.530 | 0.032 |
| C6 | 0.992 | -0.185 | 1.659 | 1.013 | -0.211 | 1.662 | 0.380 | -0.656 | -0.008 | 0.013 |
| C7 | 0.841 | -0.703 | 2.875 | 0.867 | -0.747 | 2.874 | 0.327 | -0.232 | 0.470 | 0.009 |
| S8 | 2.090 | -1.913 | -0.218 | 2.122 | -1.867 | -0.208 | 1.506 | 1.032 | 1.526 | 0.055 |
| C9 | 3.263 | -0.493 | -0.510 | 3.237 | -0.485 | -0.492 | -1.092 | 0.225 | 0.854 | 0.023 |
| O10 | 1.722 | -2.436 | -1.520 | 1.766 | -2.390 | -1.549 | -0.488 | -0.471 | -1.471 | 0.000 |
| C11 | -1.488 | 1.279 | 0.724 | -1.511 | 1.260 | 0.705 | -1.451 | -1.594 | -0.071 | 0.033 |
| O12 | -0.831 | 2.259 | 0.887 | -0.830 | 2.238 | 0.877 | 0.413 | 0.518 | 0.064 | -0.006 |
| O13 | -2.519 | 0.918 | 1.575 | -2.506 | 0.907 | 1.537 | 0.996 | -1.423 | -2.489 | 0.062 |
| H14 | -3.338 | 1.068 | -3.250 | -3.345 | 1.096 | -3.251 | 0.046 | -0.352 | 0.614 | -0.005 |
| H15 | -3.497 | -0.370 | -2.100 | -3.485 | -0.354 | -2.112 | -0.094 | -0.312 | 0.261 | -0.005 |
| H16 | -1.453 | 1.927 | -1.950 | -1.459 | 1.947 | -1.960 | -0.083 | 0.294 | -0.214 | 0.004 |
| H17 | -1.972 | -0.576 | -0.262 | -1.971 | -0.575 | -0.274 | -0.143 | -0.537 | 0.168 | -0.001 |
| H18 | 0.622 | 0.892 | -0.839 | 0.662 | 0.870 | -0.807 | 0.710 | 0.721 | 0.175 | 0.009 |
| H19 | 0.118 | -0.574 | -1.664 | 0.155 | -0.600 | -1.653 | 0.319 | 0.159 | 0.382 | 0.006 |
| H20 | -0.047 | -1.772 | 0.625 | -0.035 | -1.740 | 0.616 | 0.342 | 0.547 | -0.116 | 0.011 |
| H21 | 1.443 | 0.788 | 1.549 | 1.422 | 0.787 | 1.558 | -0.094 | 0.199 | -0.132 | 0.000 |
| H22 | 1.170 | -0.185 | 3.772 | 1.160 | -0.210 | 3.763 | -0.186 | 0.046 | -0.228 | 0.001 |
| H23 | 0.485 | -1.718 | 3.015 | 0.445 | -1.734 | 3.003 | -0.169 | 0.104 | -0.051 | 0.003 |
| H24 | 4.146 | -0.949 | -0.926 | 4.148 | -0.921 | -0.893 | 0.335 | -0.078 | -0.012 | -0.001 |
| H25 | 2.797 | 0.177 | -1.255 | 2.800 | 0.190 | -1.223 | 0.279 | -0.256 | 0.448 | 0.006 |
| H26 | 3.465 | 0.022 | 0.477 | 3.450 | 0.022 | 0.447 | -0.146 | -0.580 | -1.214 | 0.019 |
| H27 | -2.539 | 1.563 | 2.233 | -2.531 | 1.578 | 2.231 | -0.110 | 1.780 | 1.847 | 0.011 |

Sum of the work: 0.427 eV. Energy above the relaxed shape: 0.436 eV

**C=C(S)/C=C\c1ccccc1**

| atom | x (Å) | y (Å) | z (Å) | x0 (Å) | y0 (Å) | z0 (Å) | Fx (eV/Å) | Fy (eV/Å) | Fz (eV/Å) | work (eV) |
| --- | --- | --- | --- | --- | --- | --- | --- | --- | --- | --- |
| C1 | 0.694 | 2.551 | -0.239 | 0.694 | 2.551 | -0.239 | 0.011 | -0.029 | -0.010 | 0.000 |
| C2 | 0.735 | 2.109 | 1.021 | 0.735 | 2.109 | 1.021 | 0.001 | 0.035 | -0.007 | 0.000 |
| S3 | -0.014 | 3.067 | 2.309 | -0.014 | 3.067 | 2.309 | 0.006 | -0.014 | -0.003 | 0.000 |
| C4 | 1.471 | 0.907 | 1.443 | 1.471 | 0.907 | 1.443 | -0.056 | -0.039 | -0.047 | 0.000 |
| C5 | 1.273 | -0.344 | 1.001 | 1.273 | -0.344 | 1.001 | 0.114 | -0.178 | -0.104 | 0.000 |
| C6 | 0.247 | -0.833 | 0.065 | 0.247 | -0.833 | 0.065 | -1.332 | 1.692 | 0.954 | 0.000 |
| C7 | 0.468 | -1.845 | -0.796 | 0.567 | -1.888 | -0.792 | 6.181 | -2.543 | 0.331 | 0.361 |
| C8 | -0.368 | -2.387 | -1.692 | -0.368 | -2.387 | -1.692 | -2.115 | -0.245 | -1.179 | 0.000 |
| C9 | -1.648 | -1.849 | -1.732 | -1.648 | -1.849 | -1.732 | -0.370 | -0.080 | -0.241 | 0.000 |
| C10 | -1.987 | -0.816 | -0.862 | -1.987 | -0.816 | -0.862 | -0.022 | -0.028 | -0.034 | 0.000 |
| C11 | -1.050 | -0.312 | 0.028 | -1.050 | -0.312 | 0.028 | -0.187 | 0.361 | 0.270 | 0.000 |
| H12 | 0.138 | 3.436 | -0.511 | 0.138 | 3.436 | -0.511 | -0.008 | 0.012 | 0.003 | 0.000 |
| H13 | 1.224 | 2.016 | -1.014 | 1.224 | 2.016 | -1.014 | -0.002 | 0.009 | 0.009 | 0.000 |
| H14 | -0.254 | 2.042 | 3.134 | -0.254 | 2.042 | 3.134 | -0.006 | 0.002 | 0.002 | 0.000 |
| H15 | 2.244 | 1.071 | 2.184 | 2.244 | 1.071 | 2.184 | -0.003 | -0.014 | 0.009 | 0.000 |
| H16 | 1.956 | -1.104 | 1.367 | 1.956 | -1.104 | 1.367 | -0.004 | -0.007 | -0.004 | 0.000 |
| H17 | 1.562 | -2.313 | -0.758 | 1.562 | -2.313 | -0.758 | -2.249 | 0.967 | -0.074 | 0.000 |
| H18 | -0.098 | -3.196 | -2.355 | -0.098 | -3.196 | -2.355 | 0.157 | 0.068 | 0.141 | 0.000 |
| H19 | -2.379 | -2.238 | -2.426 | -2.379 | -2.238 | -2.426 | -0.066 | 0.025 | -0.002 | 0.000 |
| H20 | -2.986 | -0.404 | -0.876 | -2.986 | -0.404 | -0.876 | 0.001 | -0.001 | 0.000 | 0.000 |
| H21 | -1.328 | 0.487 | 0.702 | -1.328 | 0.487 | 0.702 | -0.053 | 0.006 | -0.012 | 0.000 |

Sum of the work: 0.361 eV. Energy above the relaxed shape: 0.378 eV

**O=C1NC(=O)[C@H](Br)[C@@H]1CCO**

| atom | x (Å) | y (Å) | z (Å) | x0 (Å) | y0 (Å) | z0 (Å) | Fx (eV/Å) | Fy (eV/Å) | Fz (eV/Å) | work (eV) |
| --- | --- | --- | --- | --- | --- | --- | --- | --- | --- | --- |
| O1 | 1.862 | -2.002 | -0.589 | 1.862 | -2.002 | -0.589 | -0.054 | -0.148 | -0.144 | 0.000 |
| C2 | 1.454 | -0.883 | -0.743 | 1.454 | -0.883 | -0.743 | 0.696 | 0.180 | 0.566 | 0.000 |
| N3 | 2.141 | 0.142 | -1.375 | 2.141 | 0.142 | -1.375 | 0.018 | 0.011 | -0.144 | 0.000 |
| C4 | 1.501 | 1.368 | -1.338 | 1.501 | 1.368 | -1.338 | 0.046 | -0.034 | -0.044 | 0.000 |
| O5 | 1.853 | 2.366 | -1.904 | 1.853 | 2.366 | -1.904 | -0.027 | -0.004 | 0.011 | 0.000 |
| C6 | 0.290 | 1.187 | -0.429 | 0.290 | 1.187 | -0.429 | 0.436 | 0.405 | 0.444 | 0.000 |
| Br7 | 0.804 | 1.994 | 1.272 | 0.804 | 1.994 | 1.272 | 0.080 | 0.263 | 0.135 | 0.000 |
| C8 | 0.154 | -0.304 | -0.272 | 0.089 | -0.328 | -0.356 | -2.647 | -0.882 | -3.518 | 0.244 |
| C9 | -0.494 | -0.970 | 0.888 | -0.494 | -0.970 | 0.888 | 0.219 | -0.030 | 1.007 | 0.000 |
| C10 | -1.989 | -0.738 | 1.016 | -1.989 | -0.738 | 1.016 | 0.066 | 0.126 | -0.160 | 0.000 |
| O11 | -2.346 | 0.636 | 0.951 | -2.346 | 0.636 | 0.951 | 0.007 | -0.008 | 0.019 | 0.000 |
| H12 | 3.033 | 0.007 | -1.826 | 3.033 | 0.007 | -1.826 | -0.050 | -0.010 | -0.035 | 0.000 |
| H13 | -0.571 | 1.749 | -0.765 | -0.571 | 1.749 | -0.765 | -0.060 | -0.169 | 0.021 | 0.000 |
| H14 | -0.560 | -0.576 | -1.207 | -0.560 | -0.576 | -1.207 | 1.347 | 0.451 | 1.600 | 0.000 |
| H15 | 0.027 | -0.602 | 1.773 | 0.027 | -0.602 | 1.773 | -0.140 | -0.156 | 0.307 | 0.000 |
| H16 | -0.302 | -2.043 | 0.831 | -0.302 | -2.043 | 0.831 | 0.039 | 0.035 | -0.048 | 0.000 |
| H17 | -2.511 | -1.208 | 0.183 | -2.511 | -1.208 | 0.183 | -0.003 | -0.007 | -0.026 | 0.000 |
| H18 | -2.358 | -1.193 | 1.938 | -2.358 | -1.193 | 1.938 | 0.034 | -0.018 | 0.011 | 0.000 |
| H19 | -1.922 | 1.093 | 1.682 | -1.922 | 1.093 | 1.682 | -0.008 | -0.006 | -0.003 | 0.000 |

Sum of the work: 0.244 eV. Energy above the relaxed shape: 0.265 eV

**CN(/C=C\C(F)F)Cc1ccccc1**

| atom | x (Å) | y (Å) | z (Å) | x0 (Å) | y0 (Å) | z0 (Å) | Fx (eV/Å) | Fy (eV/Å) | Fz (eV/Å) | work (eV) |
| --- | --- | --- | --- | --- | --- | --- | --- | --- | --- | --- |
| C1 | 0.023 | 0.985 | 2.429 | -0.014 | 1.189 | 2.496 | -1.296 | 7.614 | 2.022 | 0.868 |
| N2 | -0.827 | 0.902 | 1.335 | -0.827 | 0.902 | 1.335 | -0.419 | -2.029 | -1.215 | 0.000 |
| C3 | -1.301 | 1.935 | 0.578 | -1.301 | 1.935 | 0.578 | 0.190 | 0.252 | 0.172 | 0.000 |
| C4 | -1.820 | 1.973 | -0.667 | -1.820 | 1.973 | -0.667 | 0.043 | -0.080 | 0.101 | 0.000 |
| C5 | -1.929 | 0.883 | -1.662 | -1.929 | 0.883 | -1.662 | -0.055 | -0.051 | -0.052 | 0.000 |
| F6 | -3.104 | 0.174 | -1.525 | -3.104 | 0.174 | -1.525 | 0.033 | 0.032 | 0.008 | 0.000 |
| F7 | -1.972 | 1.424 | -2.912 | -1.972 | 1.424 | -2.912 | 0.006 | 0.007 | 0.026 | 0.000 |
| C8 | -0.844 | -0.472 | 0.899 | -0.844 | -0.472 | 0.899 | -0.537 | -0.376 | -0.713 | 0.000 |
| C9 | 0.391 | -0.930 | 0.149 | 0.391 | -0.930 | 0.149 | -0.048 | 0.012 | -0.008 | 0.000 |
| C10 | 0.617 | -2.296 | -0.023 | 0.617 | -2.296 | -0.023 | 0.016 | -0.022 | -0.015 | 0.000 |
| C11 | 1.720 | -2.747 | -0.736 | 1.720 | -2.747 | -0.736 | -0.019 | 0.008 | 0.021 | 0.000 |
| C12 | 2.618 | -1.834 | -1.281 | 2.618 | -1.834 | -1.281 | 0.004 | 0.012 | -0.006 | 0.000 |
| C13 | 2.403 | -0.473 | -1.109 | 2.403 | -0.473 | -1.109 | -0.013 | 0.001 | -0.004 | 0.000 |
| C14 | 1.293 | -0.023 | -0.400 | 1.293 | -0.023 | -0.400 | 0.017 | 0.007 | -0.011 | 0.000 |
| H15 | -0.201 | 2.206 | 2.830 | -0.201 | 2.206 | 2.830 | 0.746 | -2.984 | -0.766 | 0.000 |
| H16 | 1.054 | 1.082 | 2.288 | 1.054 | 1.082 | 2.288 | 1.685 | -0.714 | -0.578 | 0.000 |
| H17 | -0.273 | 0.505 | 3.305 | -0.273 | 0.505 | 3.305 | -0.417 | -1.602 | 0.999 | 0.000 |
| H18 | -1.274 | 2.877 | 1.112 | -1.274 | 2.877 | 1.112 | 0.041 | 0.011 | 0.085 | 0.000 |
| H19 | -2.218 | 2.921 | -0.998 | -2.218 | 2.921 | -0.998 | -0.008 | 0.000 | 0.025 | 0.000 |
| H20 | -1.121 | 0.157 | -1.649 | -1.121 | 0.157 | -1.649 | 0.023 | -0.010 | -0.001 | 0.000 |
| H21 | -0.959 | -1.098 | 1.788 | -0.959 | -1.098 | 1.788 | -0.017 | 0.024 | -0.049 | 0.000 |
| H22 | -1.736 | -0.633 | 0.292 | -1.736 | -0.633 | 0.292 | 0.008 | -0.111 | -0.041 | 0.000 |
| H23 | -0.078 | -3.010 | 0.402 | -0.078 | -3.010 | 0.402 | -0.003 | 0.004 | 0.004 | 0.000 |
| H24 | 1.880 | -3.808 | -0.865 | 1.880 | -3.808 | -0.865 | 0.000 | -0.001 | 0.001 | 0.000 |
| H25 | 3.477 | -2.183 | -1.836 | 3.477 | -2.183 | -1.836 | 0.007 | -0.003 | 0.000 | 0.000 |
| H26 | 3.095 | 0.243 | -1.532 | 3.095 | 0.243 | -1.532 | -0.003 | -0.002 | 0.003 | 0.000 |
| H27 | 1.122 | 1.039 | -0.279 | 1.122 | 1.039 | -0.279 | 0.012 | -0.002 | -0.009 | 0.000 |

Sum of the work: 0.868 eV. Energy above the relaxed shape: 1.030 eV